Geometry (calculated, gas phase, Å, at the energy minimum)

C[C@](Br)(CC(F)F)[C@H]1CC[C@H](C(=O)Nc2nocc2/C=C\Br)CO1, C15H18Br2F2N2O3:

Rotational constants (GHz): 0.407, 0.042, 0.040

42
C[C@](Br)(CC(F)F)[C@H]1CC[C@H](C(=O)Nc2nocc2/C=C\Br)CO1
H -0.9858 4.9004 3.9799
Br 2.0684 -2.7545 -2.9819
O -1.7539 1.3506 1.3125
H 0.7287 -2.2331 0.5678
C 0.9488 -1.9374 -0.4723
O -0.2751 -1.7795 -1.1626
H -2.0533 -0.8468 -1.1155
H 0.5701 -4.6283 -0.0117
H -0.1608 -4.1469 -1.5536
C -0.4885 0.5555 -0.5547
N -3.6672 3.8810 -1.0009
C 3.7730 -4.5871 -0.7593
C -3.8780 5.1060 0.8350
H -1.6286 2.5883 -1.5664
C -2.7921 4.3122 1.0628
C 3.0111 -3.3447 -0.3709
H 0.6746 0.2747 1.2142
C 1.7216 -0.6264 -0.4483
C -1.4012 1.5236 0.1631
H -1.3405 -1.1192 0.4871
H 1.3804 1.4367 0.0963
C -1.8701 4.2354 2.1812
C 0.8624 0.4788 0.1576
C -2.7283 3.5565 -0.1517
C -1.7194 5.0714 3.2099
H 2.0059 -0.3705 -1.4703
H -4.3718 5.8565 1.4226
N -1.7749 2.6237 -0.5712
H 2.6333 -0.7344 0.1385
C 1.6758 -3.1404 -1.0830
H -0.3370 0.8622 -1.5925
H 2.8371 -3.3988 0.7074
F 3.2504 -5.6852 -0.1471
F 5.0539 -4.4716 -0.3165
C 0.7759 -4.3650 -1.0513
H 1.2486 -5.2176 -1.5293
C -1.1248 -0.8327 -0.5479
O -4.4023 4.8730 -0.3736
Br -2.7162 6.6366 3.5082
H 3.6671 -2.4998 -0.5673
H -1.2171 3.3737 2.1860
H 3.7999 -4.7768 -1.8306

C[C@](Br)(CC(F)F)[C@H]1CC[C@@H](C(=O)Nc2nocc2/C=C\Br)CO1, C15H18Br2F2N2O3:

Rotational constants (GHz): 0.387, 0.061, 0.059

42
C[C@](Br)(CC(F)F)[C@H]1CC[C@@H](C(=O)Nc2nocc2/C=C\Br)CO1
C -3.3917 -0.2063 0.8804
F -3.8645 -3.9000 2.9335
Br 4.1143 2.1967 -5.8211
Br -1.6970 -1.4707 -0.9824
H 2.1845 -1.6748 0.9756
C -2.2656 -1.2291 0.8958
H -4.2505 -0.5982 0.3388
C 1.2926 -1.0608 0.8619
C 2.0277 1.1646 -0.0716
H 0.5274 -1.6652 2.7849
H 2.4840 0.4807 1.8540
C -2.7624 -2.6071 1.3384
O 0.3651 3.5610 -3.5245
O -0.7778 0.5921 1.2367
C 2.0412 2.1391 -3.1583
H -1.9896 -3.3657 1.2279
H 1.8457 3.4857 -4.9367
C 1.5200 3.0796 -3.9980
H 0.4205 2.1541 1.7029
C -3.2721 -2.6917 2.7573
H -3.0663 0.7166 0.4121
H -3.9921 -1.9237 3.0346
H 4.9466 0.5107 -4.1775
H -1.4623 -0.6059 2.7367
O 3.1419 1.6093 -0.2572
H 0.0753 1.0419 -0.6687
H 0.3983 0.8652 2.9133
C 4.1148 1.1928 -4.2315
C 0.4146 1.0745 1.8397
H -3.6936 0.0250 1.9042
H -3.5891 -2.8890 0.6872
C 0.1780 -1.6018 1.7537
N 0.0808 2.9470 -2.3130
H -0.0648 -2.6182 1.4489
N 1.0051 1.2904 -0.9843
H 3.3903 0.6508 -2.4000
C -1.0812 -0.7141 1.7140
C 3.2135 1.2913 -3.2530
H 0.9813 -1.1427 -0.1771
C 1.0678 2.1144 -2.1076
C 1.6290 0.4115 1.1832
F -2.2396 -2.6303 3.6469

C[C@](Br)(CN)c1ccc(F)c2sncc12, C10H10BrFN2S:

Rotational constants (GHz): 0.661, 0.296, 0.255

25
C[C@](Br)(CN)c1ccc(F)c2sncc12
Br 1.7189 2.2857 0.5917
H -1.1528 2.0532 0.2402
H 0.1576 -0.4207 2.7571
H -2.7882 0.9062 1.7773
N -0.3407 1.3217 -3.3512
H -2.1533 -0.0707 0.6420
C -0.1006 1.3695 -2.0678
C 0.1249 -0.9013 -2.3805
C 0.7157 -1.5309 0.2369
F 0.3207 -3.1682 -2.9798
H 0.9383 -1.8212 1.2508
H -0.1003 2.3346 -1.5862
H 0.9161 1.1352 3.1067
H 1.8717 -0.1398 2.3504
C -0.9371 1.4938 1.1522
H -0.9022 2.2088 1.9733
N -1.9307 0.4727 1.4659
C 0.1741 0.1165 -1.4122
C 0.6742 -2.5481 -0.7355
C 0.4726 -0.2014 -0.0593
C 0.4444 0.8336 1.0440
H 0.8693 -3.5764 -0.4701
S -0.2513 -0.2352 -3.9159
C 0.3763 -2.2265 -2.0301
C 0.8825 0.3090 2.4001